Electron affinities of radicals, computed (gas phase, 298.15 K, ±2 kJ/mol)

{"radical": "[NH]C1CC(=O)N(F)C1", "anion": "[NH-]C1CC(=O)N(F)C1", "electron_affinity_kj_per_mol": 166}
{"radical": "NC1[CH]C(=O)N(F)C1", "anion": "NC1[CH-]C(=O)N(F)C1", "electron_affinity_kj_per_mol": 223}
{"radical": "COC([O])(CSC)c1ccc(C)cc1", "anion": "COC([O-])(CSC)c1ccc(C)cc1", "electron_affinity_kj_per_mol": 277}
{"radical": "C=CCCC([O])=CC(=O)OC", "anion": "C=CCCC([O-])=CC(=O)OC", "electron_affinity_kj_per_mol": 280}